**Reaction energies (computed, gas phase, 298.15 K, ±0.02 to 0.05 eV)**

reaction                                                                                                          reaction enthalpy (eV)
CC(=O)Nc1cnccc1F + water (O) -> acetic acid (CC(=O)O) + Nc1cnccc1F                                                0.023
CC(=O)Nc1cnccc1F + chlorine (ClCl) -> O=C(CCl)Nc1cnccc1F + hydrogen chloride (Cl)                                 -1.142
CC(=O)Nc1cnccc1F + chlorine (ClCl) -> CC(=O)Nc1cncc(Cl)c1F + hydrogen chloride (Cl)                               -1.118
CC(=O)Nc1cnccc1F + nitric acid (O[N+](=O)[O-]) -> CC(=O)Nc1cncc([N+](=O)[O-])c1F + water (O)                      -0.921
CC(=O)Nc1cnccc1F + methane (C) -> ethane (CC) + O=CNc1cnccc1F                                                     0.389
CC(=O)Nc1cnccc1F + nitric acid (O[N+](=O)[O-]) -> CC(=O)Nc1c(F)ccnc1[N+](=O)[O-] + water (O)                      -1.090
CC(=O)Nc1cnccc1F + chlorine (ClCl) -> CC(=O)Nc1cnc(Cl)cc1F + hydrogen chloride (Cl)                               -1.296
CSc1ccc2cccc(O)c2c1 + hydrogen peroxide (OO) -> CS(=O)c1ccc2cccc(O)c2c1 + water (O)                               -2.167
CSc1ccc2cccc(O)c2c1 + chlorine (ClCl) -> CSc1cc(Cl)c2cccc(O)c2c1 + hydrogen chloride (Cl)                         -1.207
CSc1ccc2cccc(O)c2c1 + chlorine (ClCl) -> CSc1ccc2ccc(Cl)c(O)c2c1 + hydrogen chloride (Cl)                         -1.346
CSc1ccc2cccc(O)c2c1 + nitric acid (O[N+](=O)[O-]) -> CSc1ccc2c([N+](=O)[O-])ccc(O)c2c1 + water (O)                -1.203
CSc1ccc2cccc(O)c2c1 + chlorine (ClCl) -> Oc1cccc2ccc(SCCl)cc12 + hydrogen chloride (Cl)                           -1.126
CSc1ccc2cccc(O)c2c1 + nitric acid (O[N+](=O)[O-]) -> CSc1ccc2ccc([N+](=O)[O-])c(O)c2c1 + water (O)                -1.535
CC(C)(N)CC#N + methane (C) -> acetonitrile (CC#N) + CC(C)(C)N                                                     0.136
CC(C)(N)CC#N + water (O) -> CC(C)(N)CC(N)=O                                                                       -0.771
CC(C)(N)CC#N + chlorine (ClCl) -> CC(C)(N)C(Cl)C#N + hydrogen chloride (Cl)                                       -1.045
CC(C)(N)CC#N + methane (C) -> CC(C)N + CCC#N                                                                      0.309
CC(C)(N)CC#N + chlorine (ClCl) -> CC(N)(CCl)CC#N + hydrogen chloride (Cl)                                         -1.240
CP(C)(=O)C1CCCO1 + chlorine (ClCl) -> CP(C)(=O)C1CCC(Cl)O1 + hydrogen chloride (Cl)                               -1.519
CP(C)(=O)C1CCCO1 + chlorine (ClCl) -> CP(=O)(CCl)C1CCCO1 + hydrogen chloride (Cl)                                 -1.058
C#CCCc1cccc([N+](=O)[O-])c1 + chlorine (ClCl) -> C#CCCc1cc(Cl)cc([N+](=O)[O-])c1 + hydrogen chloride (Cl)         -1.223
C#CCCc1cccc([N+](=O)[O-])c1 + chlorine (ClCl) -> C#CC(Cl)Cc1cccc([N+](=O)[O-])c1 + hydrogen chloride (Cl)         -1.150
C#CCCc1cccc([N+](=O)[O-])c1 + hydrogen ([H][H]) -> C=CCCc1cccc([N+](=O)[O-])c1                                    -1.739
C#CCCc1cccc([N+](=O)[O-])c1 + methane (C) -> propyne (C#CC) + CCc1cccc([N+](=O)[O-])c1                            0.089
C#CCCc1cccc([N+](=O)[O-])c1 + chlorine (ClCl) -> C#CCCc1ccc(Cl)c([N+](=O)[O-])c1 + hydrogen chloride (Cl)         -0.963
C#CCCc1cccc([N+](=O)[O-])c1 + nitric acid (O[N+](=O)[O-]) -> C#CCCc1cccc([N+](=O)[O-])c1[N+](=O)[O-] + water (O)  -0.859
C#CCCc1cccc([N+](=O)[O-])c1 + 3 hydrogen ([H][H]) -> C#CCCc1cccc(N)c1 + 2 water (O)                               -4.735
C#CCCc1cccc([N+](=O)[O-])c1 + methane (C) -> ethylacetylene (C#CCC) + Cc1cccc([N+](=O)[O-])c1                     0.117
CC(C)(CN)C1CNCC(CCN2CCCCCC2)C1 + methane (C) -> CCC1CNCC(C(C)(C)CN)C1 + CN1CCCCCC1                                0.145
CC(C)(CN)C1CNCC(CCN2CCCCCC2)C1 + chlorine (ClCl) -> CC(C)(CN)C1CC(CCN2CCCCCC2)CNC1Cl + hydrogen chloride (Cl)     -1.517
CC(C)(CN)C1CNCC(CCN2CCCCCC2)C1 + chlorine (ClCl) -> CC(C)(CN)C1CNCC(CCN2CCCCCC2Cl)C1 + hydrogen chloride (Cl)     -1.561
CC(C)(CN)C1CNCC(CCN2CCCCCC2)C1 + methane (C) -> CC1CNCC(C(C)(C)CN)C1 + CCN1CCCCCC1                                0.092